Computed bonds broken and formed (isolated molecules, 298.15 K, bond dissociation enthalpies in kcal/mol, ±0.6 kcal/mol):

COc1ccc(NC(=O)NC2CO2)cc1 + methane, C -> COc1ccc(C)cc1 + NC(=O)NC1CO1: ΔH -1.6 kcal/mol
  broken: C-N in COc1ccc(NC(=O)NC2CO2)cc1 106.4, C-H in methane, C 104.7
  formed: C-C in COc1ccc(C)cc1 103.7, N-H in NC(=O)NC1CO1 109.0